Enthalpies of isomers (computed, isolated molecules, 298.15 K, ±1.1 kJ/mol)

**C14H15NOS**

{"isomer": "C#C[C@H]1CCSC[C@H]1C(=O)Nc1ccccc1", "relative_enthalpy_kj_per_mol": 5}
{"isomer": "C#C[C@H]1CCSC[C@@H]1C(=O)Nc1ccccc1", "relative_enthalpy_kj_per_mol": 0}

**C16H22O5**

{"isomer": "O[C@H]1[C@H]2CCCO[C@](O)(OCCc3ccccc3)C[C@]12O", "relative_enthalpy_kj_per_mol": 29}
{"isomer": "O[C@H]1[C@H]2CCCO[C@@](O)(OCCc3ccccc3)C[C@@]12O", "relative_enthalpy_kj_per_mol": 14}
{"isomer": "O[C@H]1[C@H]2CCCO[C@](O)(OCCc3ccccc3)C[C@@]12O", "relative_enthalpy_kj_per_mol": 14}
{"isomer": "O[C@H]1[C@@H]2CCCO[C@](O)(OCCc3ccccc3)C[C@]12O", "relative_enthalpy_kj_per_mol": 0}

**C8H12O3**

{"isomer": "C=C(/C=C\\COC)CC(=O)O", "relative_enthalpy_kj_per_mol": 15}
{"isomer": "C=C(/C=C/COC)CC(=O)O", "relative_enthalpy_kj_per_mol": 0}

**C7H9ClF5NO2S**

{"isomer": "CS(=O)(=O)[C@H]1[C@@H](C(F)(F)F)[C@H](C(F)F)N[C@H]1Cl", "relative_enthalpy_kj_per_mol": 18}
{"isomer": "CS(=O)(=O)[C@H]1[C@H](C(F)(F)F)[C@H](C(F)F)N[C@H]1Cl", "relative_enthalpy_kj_per_mol": 12}
{"isomer": "CS(=O)(=O)[C@H]1[C@@H](C(F)(F)F)[C@H](C(F)F)N[C@@H]1Cl", "relative_enthalpy_kj_per_mol": 9}
{"isomer": "CS(=O)(=O)[C@H]1[C@H](C(F)(F)F)[C@@H](C(F)F)N[C@H]1Cl", "relative_enthalpy_kj_per_mol": 0}